**Bond lengths and angles (computed, isolated molecules, atoms numbered as in the SMILES, hydrogens last)**

**CN(C)/C=C/OCC(F)(F)F**

{"bond": "C1-N2", "length_angstrom": 1.452}
{"bond": "N2-C3", "length_angstrom": 1.445}
{"bond": "N2-C4", "length_angstrom": 1.399}
{"bond": "C4=C5", "length_angstrom": 1.341}
{"bond": "C5-O6", "length_angstrom": 1.372}
{"bond": "O6-C7", "length_angstrom": 1.395}
{"bond": "C7-C8", "length_angstrom": 1.509}
{"bond": "C8-F9", "length_angstrom": 1.332}
{"bond": "C8-F10", "length_angstrom": 1.340}
{"bond": "C8-F11", "length_angstrom": 1.331}

{"angle": "C1-N2-C3", "value_degrees": 112.7}
{"angle": "C1-N2-C4", "value_degrees": 113.1}
{"angle": "C3-N2-C4", "value_degrees": 115.6}
{"angle": "N2-C4-C5", "value_degrees": 125.3}
{"angle": "C4-C5-O6", "value_degrees": 125.9}
{"angle": "C5-O6-C7", "value_degrees": 115.7}
{"angle": "O6-C7-C8", "value_degrees": 107.6}
{"angle": "C7-C8-F9", "value_degrees": 112.1}
{"angle": "C7-C8-F10", "value_degrees": 109.1}
{"angle": "C7-C8-F11", "value_degrees": 112.2}
{"angle": "F9-C8-F10", "value_degrees": 107.7}
{"angle": "F9-C8-F11", "value_degrees": 107.8}
{"angle": "F10-C8-F11", "value_degrees": 107.7}

**CN(C)/C=C\OCC(F)(F)F**

{"bond": "C1-N2", "length_angstrom": 1.452}
{"bond": "N2-C3", "length_angstrom": 1.452}
{"bond": "N2-C4", "length_angstrom": 1.387}
{"bond": "C4=C5", "length_angstrom": 1.339}
{"bond": "C5-O6", "length_angstrom": 1.383}
{"bond": "O6-C7", "length_angstrom": 1.398}
{"bond": "C7-C8", "length_angstrom": 1.516}
{"bond": "C8-F9", "length_angstrom": 1.333}
{"bond": "C8-F10", "length_angstrom": 1.340}
{"bond": "C8-F11", "length_angstrom": 1.334}

{"angle": "C1-N2-C3", "value_degrees": 112.3}
{"angle": "C1-N2-C4", "value_degrees": 113.8}
{"angle": "C3-N2-C4", "value_degrees": 118.4}
{"angle": "N2-C4-C5", "value_degrees": 131.4}
{"angle": "C4-C5-O6", "value_degrees": 124.6}
{"angle": "C5-O6-C7", "value_degrees": 114.5}
{"angle": "O6-C7-C8", "value_degrees": 112.2}
{"angle": "C7-C8-F9", "value_degrees": 111.7}
{"angle": "C7-C8-F10", "value_degrees": 109.5}
{"angle": "C7-C8-F11", "value_degrees": 112.5}
{"angle": "F9-C8-F10", "value_degrees": 107.8}
{"angle": "F9-C8-F11", "value_degrees": 107.5}
{"angle": "F10-C8-F11", "value_degrees": 107.6}

**CCCN(C)C(=O)CCc1ccccc1**

{"bond": "C1-C2", "length_angstrom": 1.521}
{"bond": "C2-C3", "length_angstrom": 1.526}
{"bond": "C3-N4", "length_angstrom": 1.453}
{"bond": "N4-C5", "length_angstrom": 1.453}
{"bond": "N4-C6", "length_angstrom": 1.360}
{"bond": "C6=O7", "length_angstrom": 1.225}
{"bond": "C6-C8", "length_angstrom": 1.522}
{"bond": "C8-C9", "length_angstrom": 1.530}
{"bond": "C9-C10", "length_angstrom": 1.506}
{"bond": "C10:C11", "length_angstrom": 1.396}
{"bond": "C11:C12", "length_angstrom": 1.391}
{"bond": "C12:C13", "length_angstrom": 1.391}
{"bond": "C13:C14", "length_angstrom": 1.391}
{"bond": "C14:C15", "length_angstrom": 1.390}
{"bond": "C15:C10", "length_angstrom": 1.396}

{"angle": "C1-C2-C3", "value_degrees": 113.3}
{"angle": "C2-C3-N4", "value_degrees": 113.1}
{"angle": "C3-N4-C5", "value_degrees": 116.0}
{"angle": "C3-N4-C6", "value_degrees": 126.5}
{"angle": "C5-N4-C6", "value_degrees": 117.1}
{"angle": "N4-C6-O7", "value_degrees": 121.0}
{"angle": "N4-C6-C8", "value_degrees": 119.3}
{"angle": "O7-C6-C8", "value_degrees": 119.7}
{"angle": "C6-C8-C9", "value_degrees": 110.9}
{"angle": "C8-C9-C10", "value_degrees": 111.1}
{"angle": "C9-C10-C11", "value_degrees": 121.1}
{"angle": "C9-C10-C15", "value_degrees": 120.2}
{"angle": "C11-C10-C15", "value_degrees": 118.6}
{"angle": "C10-C11-C12", "value_degrees": 120.5}

**F[C@H]1C[C@H]1/C=C/C1CC1**

{"bond": "F1-C2", "length_angstrom": 1.368}
{"bond": "C2-C3", "length_angstrom": 1.482}
{"bond": "C3-C4", "length_angstrom": 1.526}
{"bond": "C4-C5", "length_angstrom": 1.473}
{"bond": "C5=C6", "length_angstrom": 1.335}
{"bond": "C6-C7", "length_angstrom": 1.480}
{"bond": "C7-C8", "length_angstrom": 1.499}
{"bond": "C8-C9", "length_angstrom": 1.504}
{"bond": "C4-C2", "length_angstrom": 1.497}
{"bond": "C9-C7", "length_angstrom": 1.510}

{"angle": "F1-C2-C3", "value_degrees": 117.2}
{"angle": "F1-C2-C4", "value_degrees": 117.5}
{"angle": "C3-C2-C4", "value_degrees": 61.6}
{"angle": "C2-C3-C4", "value_degrees": 59.7}
{"angle": "C3-C4-C5", "value_degrees": 118.9}
{"angle": "C3-C4-C2", "value_degrees": 58.7}
{"angle": "C5-C4-C2", "value_degrees": 119.7}
{"angle": "C4-C5-C6", "value_degrees": 123.5}
{"angle": "C5-C6-C7", "value_degrees": 125.3}
{"angle": "C6-C7-C8", "value_degrees": 121.6}
{"angle": "C6-C7-C9", "value_degrees": 119.5}
{"angle": "C8-C7-C9", "value_degrees": 60.0}
{"angle": "C7-C8-C9", "value_degrees": 60.4}
{"angle": "C8-C9-C7", "value_degrees": 59.7}